Calculated forces (±0.9 kJ/mol/Å), one bond to hydrogen stretched or pressed. Atoms in the order of the SMILES, hydrogens last

molecule	bond	relaxed length (Å)	length (Å)	force on H, away from its neighbour (kJ/mol/Å)	energy above the relaxed shape (kJ/mol)
C=C/C=C\c1cccc(CC=C)c1	C11–H24	1.085	1.303	-393.2	52.5
O=C(CCCl)C[C@@H](O)c1cccs1	C3–H14	1.090	1.416	-435.6	96.1
Clc1ccc([C@@H]2C=CCC[C@@H]2Cl)cc1	C11–H24	1.089	1.307	-371.2	49.8
C=CCC[C@@H](C=C)C(N)=O	C2–H13	1.085	1.411	-445.5	98.3
C=CC[C@@H](Cc1ccco1)N=O	C3–H17	1.091	1.003	354.5	14.2
NC(=O)[C@@H]1OCOO1	N1–H10	1.002	1.202	-491.5	60.4
CC(=O)NCSC[Si](C)(C)C	C11–H26	1.090	1.309	-379.8	50.8